## Computed bonds broken and formed (gas phase, 298.15 K, bond dissociation enthalpies in kcal/mol, machine-learned potential, ±0.5 kcal/mol)

CC(C(=O)O)C1CO1 + BrBr → O=C(O)Br + CC(Br)C1CO1: ΔH -3.4 kcal/mol
  broken: C-C in CC(C(=O)O)C1CO1 88.0, Br-Br in BrBr 46.0
  formed: C-Br in O=C(O)Br 68.8, C-Br in CC(Br)C1CO1 68.6

CC(C(=O)O)S(C)=O + Br → CC(Br)S(C)=O + O=CO: ΔH 11.8 kcal/mol
  broken: C-C in CC(C(=O)O)S(C)=O 91.2, Br-H in Br 87.2
  formed: C-Br in CC(Br)S(C)=O 68.2, C-H in O=CO 98.4

CC(CC#N)C(=O)O + O → N#CO + CC(C)C(=O)O: ΔH 20.1 kcal/mol
  broken: C-C in CC(CC#N)C(=O)O 121.2, O-H in O 118.6
  formed: C-O in N#CO 117.6, C-H in CC(C)C(=O)O 102.1

CC(CCl)C(=O)O + C → CCCl + CCC(=O)O: ΔH 2.2 kcal/mol
  broken: C-C in CC(CCl)C(=O)O 80.3, C-H in C 104.7
  formed: C-C in CCCl 89.2, C-H in CCC(=O)O 93.6

CC(CN)C(=O)O + OO → O + NCC(CO)C(=O)O: ΔH -63.8 kcal/mol
  broken: H-C in CC(CN)C(=O)O 102.0, O-O in OO 50.1
  formed: H-O in O 118.6, C-O in NCC(CO)C(=O)O 97.3